Reaction energies (computed, isolated molecules, 298.15 K, ±2 kJ/mol)

| reaction | reaction enthalpy (kJ/mol) | ΔG (kJ/mol) | log10 K |
| --- | --- | --- | --- |
| C=CC=C(C=O)CO + O = C=CCC(O)(C=O)CO | -27.9 | 18.9 | -3.3 |
| C=CC=C(C=O)CO + [H][H] = CCC=C(C=O)CO | -110.7 | -75.9 | 13.3 |
| C=CC=C(C=O)CO + Cl = CC(Cl)C=C(C=O)CO | -49.0 | -5.3 | 0.9 |
| C=CC=C(C=O)CO + Br = CC(Br)C=C(C=O)CO | -57.2 | -12.9 | 2.3 |
| C=CC=C(C=O)CO + C = C=C(C=O)CO + C=CC | 36.2 | 27.9 | -4.9 |
| C=CC=C(C=O)CO + C=C = O=CC1(CO)C=CCCC1 | -157.1 | -97.3 | 17.1 |
| C=CC=C(C=O)CO + BrBr = O=CC(=CC(Br)CBr)CO | -96.0 | -49.8 | 8.7 |
| C=CC=C(C=O)CO + C=CC=C = C=CC1CC=CCC1(C=O)CO | -135.3 | -71.8 | 12.6 |
| COCCC(C)F + ClCl = COC(Cl)CC(C)F + Cl | -144.9 | -141.7 | 24.8 |
| COCCC(C)F + ClCl = COCCC(C)(F)Cl + Cl | -130.9 | -128.2 | 22.5 |
| COCCC(C)F + C = CCC(C)F + COC | 24.9 | 18.9 | -3.3 |
| CCC1CC(SC)CO1 + ClCl = CCC1CC(SC)C(Cl)O1 + Cl | -147.3 | -145.0 | 25.4 |
| CCC1CC(SC)CO1 + OO = CCC1CC(S(C)=O)CO1 + O | -221.1 | -213.6 | 37.4 |
| CCC1CC(SC)CO1 + C = CC + CSC1COC(C)C1 | 11.4 | 7.4 | -1.3 |
| CCC1CC(SC)CO1 + ClCl = CCC1OCC(SC)C1Cl + Cl | -125.4 | -122.1 | 21.4 |
| CN(C)C=CS + Cl = CN(C)CC(S)Cl | -32.9 | 13.5 | -2.4 |
| CN(C)C=CS + O = CN(C)CC(O)S | -28.3 | 20.9 | -3.7 |
| CN(C)C=CS + Br = CN(C)CC(S)Br | -39.8 | 6.4 | -1.1 |
| CN(C)C=CS + O = CN(C)C(O)CS | -43.8 | 6.8 | -1.2 |
| CN(C)C=CS + C=CC=C = CN(C)C1CC=CCC1S | -144.6 | -81.0 | 14.2 |
| CN(C)C=CS + ClCl = CN(C=CS)CCl + Cl | -137.4 | -135.4 | 23.7 |
| CN(C)C=CS + Cl = CN(C)C(Cl)CS | -67.0 | -21.3 | 3.7 |
| CN(C)C=CS + Br = CN(C)C(Br)CS | -80.2 | -34.8 | 6.1 |
| Cc1ccncc1Br + O[N+](=O)[O-] = Cc1c(Br)cncc1[N+](=O)[O-] + O | -101.7 | -96.7 | 16.9 |
| Cc1ccncc1Br + ClCl = Cc1c(Cl)cncc1Br + Cl | -115.9 | -115.4 | 20.2 |
| Cc1ccncc1Br + Cl = Cc1ccncc1Cl + Br | 4.9 | 4.7 | -0.8 |
| Cc1ccncc1Br + ClCl = Cc1ccnc(Cl)c1Br + Cl | -119.7 | -117.0 | 20.5 |
| Cc1ccncc1Br + O[N+](=O)[O-] = Cc1ccnc([N+](=O)[O-])c1Br + O | -99.6 | -95.0 | 16.6 |
| Cc1ccncc1Br + ClCl = ClCc1ccncc1Br + Cl | -104.1 | -101.7 | 17.8 |
| CC#CCB(C)C + ClCl = CC#CC(Cl)B(C)C + Cl | -112.0 | -108.9 | 19.1 |
| CC#CCB(C)C + [H][H] = CC=CCB(C)C | -154.7 | -114.1 | 20.0 |
| CC#CCB(C)C + ClCl = CB(C)CC#CCCl + Cl | -105.3 | -101.4 | 17.8 |
| CC#CCB(C)C + C = C#CC + CCB(C)C | 35.5 | 34.0 | -6.0 |